Reaction energies, computed (gas phase, 298.15 K, ±0.7 kcal/mol)

reaction,type,heat of reaction (kcal/mol)
CN=C(CO)c1ccco1 + C (methane) -> CN=C(C)c1ccco1 + CO (methanol),exchange of groups with methane,7.4
CN=C(CO)c1ccco1 + ClCl (chlorine) -> CN=C(CO)c1ccc(Cl)o1 + Cl (hydrogen chloride),chlorination of the aromatic ring,-26.2
CN=C(CO)c1ccco1 + C (methane) -> CN=CCO + Cc1ccco1 (2-methylfuran),exchange of groups with methane,5.1
CN=C(CO)c1ccco1 + ClCl (chlorine) -> CN=C(CO)c1occc1Cl + Cl (hydrogen chloride),chlorination of the aromatic ring,-24.6
CN=C(COC(C)=O)C(F)F + ClCl (chlorine) -> CC(=O)OCC(=NCCl)C(F)F + Cl (hydrogen chloride),chlorination of a saturated carbon,-28.4
CN=C(COC(C)=O)C(F)F + ClCl (chlorine) -> CN=C(COC(C)=O)C(F)(F)Cl + Cl (hydrogen chloride),chlorination of a saturated carbon,-26.9
CN=C(COC(C)=O)C(F)F + O (water) -> CC(=O)O (acetic acid) + CN=C(CO)C(F)F,hydrolysis of the C(=O)-O bond,2.2
CN=C(COC(C)=O)C(F)F + C (methane) -> CN=C(C)C(F)F + COC(C)=O (methyl acetate),exchange of groups with methane,0.5
CN=C(COC)C(C)(C)C + ClCl (chlorine) -> COCC(=NCCl)C(C)(C)C + Cl (hydrogen chloride),chlorination of a saturated carbon,-29.2
CN=C(COC)C(C)(C)C + C (methane) -> CC (ethane) + CN=C(COC)C(C)C,exchange of groups with methane,3.4
CN=C(COC)C(C)(C)C + [H][H] (hydrogen) -> CNC(COC)C(C)(C)C,hydrogenation of the C=N bond,-21.7
CN=C(COC)C(C)(C)C + ClCl (chlorine) -> CN=C(COC)C(C)(C)CCl + Cl (hydrogen chloride),chlorination of a saturated carbon,-29.2
CN=C(COC)OC(F)(F)F + C (methane) -> CN=C(C)OC(F)(F)F + COC (dimethyl ether),exchange of groups with methane,1.9
CN=C(COC)OC(F)(F)F + C (methane) -> CCOC + CN=COC(F)(F)F,exchange of groups with methane,3.2
CN=C(COC)OC(F)(F)F + ClCl (chlorine) -> CN=C(OC(F)(F)F)C(Cl)OC + Cl (hydrogen chloride),chlorination of a saturated carbon,-30.1
CN=C(COC)OC(F)(F)F + ClCl (chlorine) -> COCC(=NCCl)OC(F)(F)F + Cl (hydrogen chloride),chlorination of a saturated carbon,-27.7
CN=C(COc1ccccc1)C(=O)OC + C (methane) -> CN=CCOc1ccccc1 + COC(C)=O (methyl acetate),exchange of groups with methane,-0.5
CN=C(COc1ccccc1)C(=O)OC + O[N+](=O)[O-] (nitric acid) -> CN=C(COc1ccc([N+](=O)[O-])cc1)C(=O)OC + O (water),nitration of the aromatic ring with nitric acid,-30.7
CN=C(COc1ccccc1)C(=O)OC + O[N+](=O)[O-] (nitric acid) -> CN=C(COc1cccc([N+](=O)[O-])c1)C(=O)OC + O (water),nitration of the aromatic ring with nitric acid,-30.4
CN=C(COc1ccccc1)C(=O)OC + ClCl (chlorine) -> CN=C(COc1ccccc1Cl)C(=O)OC + Cl (hydrogen chloride),chlorination of the aromatic ring,-28.1
CN=C(COc1ccccc1)N(C)C + O[N+](=O)[O-] (nitric acid) -> CN=C(COc1cccc([N+](=O)[O-])c1)N(C)C + O (water),nitration of the aromatic ring with nitric acid,-30.5
CN=C(COc1ccccc1)N(C)C + [H][H] (hydrogen) -> CNC(COc1ccccc1)N(C)C,hydrogenation of the C=N bond,-15.0
CN=C(COc1ccccc1)N(C)C + C (methane) -> CCOc1ccccc1 + CN=CN(C)C,exchange of groups with methane,-0.6
CN=C(COc1ccccc1)N(C)C + ClCl (chlorine) -> CN(C)C(COc1ccccc1)=NCCl + Cl (hydrogen chloride),chlorination of a saturated carbon,-31.8
CN=C(CP(C)C)[N+](=O)[O-] + 3 [H][H] (hydrogen) -> CN=C(N)CP(C)C + 2 O (water),reduction of the nitro group with hydrogen,-118.8
CN=C(CP(C)C)[N+](=O)[O-] + [H][H] (hydrogen) -> CNC(CP(C)C)[N+](=O)[O-],hydrogenation of the C=N bond,-27.9
CN=C(CP(C)C)[N+](=O)[O-] + ClCl (chlorine) -> CP(C)CC(=NCCl)[N+](=O)[O-] + Cl (hydrogen chloride),chlorination of a saturated carbon,-25.6
CN=C(CP(C)C)[N+](=O)[O-] + C (methane) -> CCP(C)C + CN=C[N+](=O)[O-],exchange of groups with methane,9.4
CN=C(CS(C)(=O)=O)C(C)=O + CO (methanol) -> CN=C(CS(C)(=O)=O)C(C)(O)OC,addition of methanol to the carbonyl group,-8.4
CN=C(CS(C)(=O)=O)C(C)=O + ClCl (chlorine) -> CN=C(CS(C)(=O)=O)C(=O)CCl + Cl (hydrogen chloride),chlorination of a saturated carbon,-24.0
CN=C(CS(C)(=O)=O)C(C)=O + C#N (hydrogen cyanide) -> CN=C(CS(C)(=O)=O)C(C)(O)C#N,addition of hydrogen cyanide to the carbonyl group,-8.2
CN=C(CS(C)(=O)=O)C(C)=O + NO (hydroxylamine) -> CN=C(CS(C)(=O)=O)C(C)=NO + O (water),oxime formation,-10.1
CN=C(CS(C)=O)OC + C (methane) -> CCS(C)=O + CN=COC,exchange of groups with methane,4.8
CN=C(CS(C)=O)OC + C (methane) -> CN=C(C)OC + CS(C)=O (dimethyl sulfoxide),exchange of groups with methane,1.6
CN=C(CS(C)=O)OC + ClCl (chlorine) -> COC(CS(C)=O)=NCCl + Cl (hydrogen chloride),chlorination of a saturated carbon,-30.8
CN=C(CS(C)=O)OC + [H][H] (hydrogen) -> CNC(CS(C)=O)OC,hydrogenation of the C=N bond,-13.4
CN=C(CS)OC + [H][H] (hydrogen) -> CNC(CS)OC,hydrogenation of the C=N bond,-15.3
CN=C(CS)OC + C (methane) -> CN=C(C)OC + CS (methanethiol),exchange of groups with methane,1.7
CN=C(CS)OC + ClCl (chlorine) -> COC(CS)=NCCl + Cl (hydrogen chloride),chlorination of a saturated carbon,-30.1
CN=C(CS)OC + ClCl (chlorine) -> CN=C(OC)C(S)Cl + Cl (hydrogen chloride),chlorination of a saturated carbon,-25.2
CN=C(CSC)Cc1ccccc1 + [H][H] (hydrogen) -> CNC(CSC)Cc1ccccc1,hydrogenation of the C=N bond,-19.3
CN=C(CSC)Cc1ccccc1 + C (methane) -> CCSC + CN=CCc1ccccc1,exchange of groups with methane,6.1
CN=C(CSC)Cc1ccccc1 + O[N+](=O)[O-] (nitric acid) -> CN=C(CSC)Cc1ccc([N+](=O)[O-])cc1 + O (water),nitration of the aromatic ring with nitric acid,-30.5
CN=C(CSC)Cc1ccccc1 + O[N+](=O)[O-] (nitric acid) -> CN=C(CSC)Cc1cccc([N+](=O)[O-])c1 + O (water),nitration of the aromatic ring with nitric acid,-30.3
CN=C(C[N+](=O)[O-])S(C)=O + C (methane) -> CN=C(C)S(C)=O + C[N+](=O)[O-] (nitromethane),exchange of groups with methane,0.8
CN=C(C[N+](=O)[O-])S(C)=O + [H][H] (hydrogen) -> CNC(C[N+](=O)[O-])S(C)=O,hydrogenation of the C=N bond,-24.1
CN=C(C[N+](=O)[O-])S(C)=O + 3 [H][H] (hydrogen) -> CN=C(CN)S(C)=O + 2 O (water),reduction of the nitro group with hydrogen,-105.7
CN=C(C[N+](=O)[O-])S(C)=O + C (methane) -> CC[N+](=O)[O-] + CN=CS(C)=O,exchange of groups with methane,3.9